Isomers of C8H10ClF3S (computed, isolated molecules, 298.15 K, machine-learned potential, ±0.2 kcal/mol)

| isomer | ΔH relative to the lowest isomer listed (kcal/mol) |
| --- | --- |
| FC(F)(F)[C@@H]1[C@@H](Cl)[C@H]2CCSC[C@@H]21 | 6.2 |
| FC(F)(F)[C@@H]1[C@@H](Cl)[C@@H]2CCSC[C@H]21 | 2.8 |
| FC(F)(F)[C@@H]1[C@@H](Cl)[C@@H]2CCSC[C@@H]21 | 1.4 |
| FC(F)(F)[C@@H]1[C@@H](Cl)[C@H]2CCSC[C@H]21 | 0.0 |